Conformers (calculated, gas phase, atoms numbered as in the SMILES, hydrogens last, machine-learned potential, ±0.4 kJ/mol)

N#CCC(=O)CC=O

conformer: shape, relative energy (kJ/mol)
1: C2-C3-C4-O5 150°; C3-C4-C6-C7 -59°; C4-C6-C7-O8 -2°, 0.0
2: C2-C3-C4-O5 146°; C3-C4-C6-C7 -171°; C4-C6-C7-O8 123°, 7.9

N#CCC(=O)Cc1ccc(N)cc1

1: C2-C3-C4-O5 -141°; C3-C4-C6-C7 59°; C4-C6-C7-C8 -108°; C9-C10-N11-H20 -26°, 0.0
2: C2-C3-C4-O5 142°; C3-C4-C6-C7 -60°; C4-C6-C7-C8 -71°; C9-C10-N11-H20 26°, 0.3
3: C2-C3-C4-O5 -11°; C3-C4-C6-C7 49°; C4-C6-C7-C8 70°; C9-C10-N11-H20 -26°, 8.2

N#CCCC(=O)Br

1: C2-C3-C4-C5 -180°; C3-C4-C5-O6 0°, 0.0
2: C2-C3-C4-C5 70°; C3-C4-C5-O6 6°, 2.8
3: C2-C3-C4-C5 -61°; C3-C4-C5-O6 123°, 6.5

N#CCCC(=O)C1CCC1

1: C2-C3-C4-C5 -179°; C3-C4-C5-O6 4°; C4-C5-C7-C8 -178°, 0.0
2: C2-C3-C4-C5 -180°; C3-C4-C5-O6 -6°; C4-C5-C7-C8 -86°, 1.4
3: C2-C3-C4-C5 180°; C3-C4-C5-O6 0°; C4-C5-C7-C8 129°, 1.5